## Isomers (computed, isolated molecules, 298.15 K, from a machine-learned potential, ±1.5 kJ/mol)

### C16H15NS

isomer	relative enthalpy (kJ/mol)
C(=C\c1nccc2c1CSCC2)/c1ccccc1	0
C(=C/c1nccc2c1CSCC2)/c1ccccc1	10

### C7H15NS2

isomer	relative enthalpy (kJ/mol)
NC[C@@H]1CCC[C@H](S)[C@@H]1S	0
CS[C@@]1(CN)CCCSC1	22
CS[C@@H]1CCC[C@H](SC)N1	30
CN[C@@H]1CC[C@@H](SC)CS1	38
CC(C)(C)[C@@]1(S)CNSC1	56
NC[C@@H]1CCCSCSC1	57
CN(C)[C@@H]1CCCSSC1	62
CSC1CCN(SC)CC1	76
NCCSSCC1CCC1	93
CN(C)[C@@H]1CCSCSC1	96
CN(C)CSSCC1CC1	146